# Enthalpies of isomers (computed, isolated molecules, 298.15 K, ±0.3 kcal/mol)

## C13H16O

| isomer | relative enthalpy (kcal/mol) |
| --- | --- |
| C=C(C)/C=C/[C@H](O)Cc1ccccc1 | 0.0 |
| C=C(C)/C=C\[C@H](O)Cc1ccccc1 | 3.4 |

## C7H15N3O3S

| isomer | relative enthalpy (kcal/mol) |
| --- | --- |
| CCN1[C@H](C(N)=O)CC[C@H]1S(N)(=O)=O | 2.6 |
| CCN1[C@H](C(N)=O)CC[C@@H]1S(N)(=O)=O | 0.0 |

## C9H17NO2S

| isomer | relative enthalpy (kcal/mol) |
| --- | --- |
| C=C[C@H]1CNCCC[C@H]1S(C)(=O)=O | 0.0 |
| C=C[C@H]1CNCCC[C@@H]1S(C)(=O)=O | 0.1 |

## C15H25F3N2S

| isomer | relative enthalpy (kcal/mol) |
| --- | --- |
| CN([C@H]1C[C@@H]2CCCC[C@@H]2C1)[C@H]1SCCCN1C(F)(F)F | 0.0 |
| CN(C1C[C@H]2CCCC[C@@H]2C1)[C@H]1SCCCN1C(F)(F)F | 0.6 |
| CN([C@@H]1C[C@@H]2CCCC[C@@H]2C1)[C@H]1SCCCN1C(F)(F)F | 1.9 |
| CN(C1C[C@H]2CCCC[C@@H]2C1)[C@@H]1SCCCN1C(F)(F)F | 1.7 |

## C13H19NO4

| isomer | relative enthalpy (kcal/mol) |
| --- | --- |
| CC(C)(C)[C@H](O)[C@H](O)Cc1ccc([N+](=O)[O-])cc1 | 1.6 |
| CC(C)(C)[C@H](O)[C@@H](O)Cc1ccc([N+](=O)[O-])cc1 | 0.0 |

## C15H17BrClNO4

| isomer | relative enthalpy (kcal/mol) |
| --- | --- |
| COC(=O)c1ccc(C(=O)[C@H]2C[C@](Cl)(O[C@H](C)Br)CN2)cc1 | 0.5 |
| COC(=O)c1ccc(C(=O)[C@H]2C[C@](Cl)(O[C@@H](C)Br)CN2)cc1 | 0.5 |
| COC(=O)c1ccc(C(=O)[C@H]2C[C@@](Cl)(O[C@H](C)Br)CN2)cc1 | 2.0 |
| COC(=O)c1ccc(C(=O)[C@H]2C[C@@](Cl)(O[C@@H](C)Br)CN2)cc1 | 0.0 |

## C14H28N2O2Si

| isomer | relative enthalpy (kcal/mol) |
| --- | --- |
| C[Si](C)(C)[C@H]1CNC[C@H](OCO[C@@]23CCN[C@@H]2C3)C1 | 0.0 |
| C[Si](C)(C)[C@H]1CNC[C@@H](OCO[C@]23CCN[C@H]2C3)C1 | 1.2 |

## C11H13NO2

| isomer | relative enthalpy (kcal/mol) |
| --- | --- |
| NC[C@H](O)/C=C/C(=O)c1ccccc1 | 0.0 |
| NC[C@H](O)/C=C\C(=O)c1ccccc1 | 0.9 |